Conformers of CC(=O)NCC(=S)OCP(C)C (computed, isolated molecules, atoms numbered as in the SMILES, hydrogens last, from a machine-learned potential, ±0.1 kcal/mol)

conformer  shape                                                                                        relative energy (kcal/mol)
1          C1-C2-N4-C5 -166°; C2-N4-C5-C6 69°; N4-C5-C6-S7 29°; C5-C6-O8-C9 178°; C6-O8-C9-P10 -104°    0.00
2          C1-C2-N4-C5 179°; C2-N4-C5-C6 -178°; N4-C5-C6-S7 1°; C5-C6-O8-C9 -179°; C6-O8-C9-P10 -179°   0.63
3          C1-C2-N4-C5 -165°; C2-N4-C5-C6 85°; N4-C5-C6-S7 12°; C5-C6-O8-C9 -179°; C6-O8-C9-P10 -174°   1.00
4          C1-C2-N4-C5 177°; C2-N4-C5-C6 -90°; N4-C5-C6-S7 -148°; C5-C6-O8-C9 175°; C6-O8-C9-P10 -173°  1.34
5          C1-C2-N4-C5 -165°; C2-N4-C5-C6 86°; N4-C5-C6-S7 10°; C5-C6-O8-C9 -178°; C6-O8-C9-P10 -179°   2.03